Computed isomers (isolated molecules, 298.15 K)

C10H13NS (±2 kJ/mol):

isomer,ΔH relative to the lowest isomer listed (kJ/mol)
CN(C)C(=S)Cc1ccccc1,0.0
CS[C@H]1N[C@@H]1c1ccc(C)cc1,67.2
N=C(CC1CCC1)c1cccs1,84.0
N=C(Cc1cccs1)C1CCC1,91.6
C=C(/C=C/c1cccs1)N(C)C,114.9
C=C[C@H](S/C=C\CC#N)C(=C)C,167.8

C10H11NO (±0.9 kJ/mol):

isomer,ΔH relative to the lowest isomer listed (kJ/mol)
O=CC/N=C/Cc1ccccc1,0.0
O=CC/N=C\Cc1ccccc1,12.9

C20H33NOS (±1.4 kJ/mol):

isomer,ΔH relative to the lowest isomer listed (kJ/mol)
CC(C)C[C@H]1Cc2oncc2[C@H](CCC[C@@H]2CCCCCS2)C1,0.0
CC(C)C[C@H]1Cc2oncc2[C@@H](CCC[C@H]2CCCCCS2)C1,3.1
CC(C)C[C@H]1Cc2oncc2[C@H](CCC[C@H]2CCCCCS2)C1,5.5
CC(C)C[C@H]1Cc2oncc2[C@@H](CCC[C@@H]2CCCCCS2)C1,9.6

C7H8ClF3S (±0.9 kJ/mol):

isomer,ΔH relative to the lowest isomer listed (kJ/mol)
C=C[C@H](S/C=C\CCl)C(F)(F)F,0.0
C=C[C@H](S/C=C/CCl)C(F)(F)F,0.5

C8H19N3 (±0.9 kJ/mol):

isomer,ΔH relative to the lowest isomer listed (kJ/mol)
CN(C)[C@H]1CCC[C@@H](CN)N1,0.0
CN(C)[C@H]1CCC[C@H](CN)N1,11.8

C5H11NO2 (±1.5 kJ/mol):

isomer,ΔH relative to the lowest isomer listed (kJ/mol)
CC(C)(C)NC(=O)O,0.0
C[C@H](C(=O)O)N(C)C,106.0
CCN(C)C(=O)CO,110.6
NC[C@H]1CO[C@H](O)C1,146.0
N=C(CCO)CCO,169.7
CN(C)[C@H](C=O)CO,219.8
NC[C@H](O)C[C@H]1CO1,243.3
CN(C)/C=C\OCO,259.8